Electron affinities of radicals, calculated (gas phase, 298.15 K, from a machine-learned potential, ±1.9 kJ/mol)

| radical | anion | electron affinity (kJ/mol) |
| --- | --- | --- |
| [NH]C1CNCCCO1 | [NH-]C1CNCCCO1 | 143.3 |
| NC1C[N]CCCO1 | NC1C[N-]CCCO1 | 104.1 |
| [C]#CC=CCF | [C-]#CC=CCF | 320.7 |